Calculated positions (Å), a relaxed molecule. Atoms in the order of the SMILES, hydrogens last

C1: at (1.390, 3.893, 0.072)
C2: at (1.099, 2.437, -0.157)
C3: at (1.373, 1.831, -1.380)
C4: at (1.076, 0.490, -1.597)
C5: at (0.495, -0.285, -0.594)
C6: at (0.194, -1.699, -0.853)
C7: at (-0.358, -2.521, 0.010)
C8: at (-0.960, -3.314, 0.859)
Si9: at (-2.815, -3.452, 0.877)
C10: at (0.222, 0.320, 0.638)
C11: at (0.521, 1.657, 0.847)
H12: at (0.506, 4.502, -0.123)
H13: at (1.693, 4.075, 1.102)
H14: at (2.185, 4.242, -0.585)
H15: at (1.827, 2.411, -2.172)
H16: at (1.300, 0.038, -2.555)
H17: at (0.455, -2.089, -1.831)
H18: at (-0.354, -3.898, 1.547)
H19: at (-3.344, -3.057, 2.198)
H20: at (-3.362, -2.570, -0.166)
H21: at (-3.222, -4.848, 0.621)
H22: at (-0.222, -0.266, 1.431)
H23: at (0.304, 2.105, 1.809)

Bonds of each atom but hydrogen, with their lengths:
C1: C2 1.502, H12 1.091, H13 1.089, H14 1.089
C2: C1 1.502, C3 1.392, C11 1.397
C3: C2 1.392, C4 1.391, H15 1.082
C4: C3 1.391, C5 1.394, H16 1.083
C5: C4 1.394, C6 1.469, C10 1.399
C6: C5 1.469, C7 1.313, H17 1.085
C7: C6 1.313, C8 1.308
C8: C7 1.308, Si9 1.860, H18 1.087
Si9: C8 1.860, H19 1.477, H20 1.471, H21 1.476
C10: C5 1.399, C11 1.386, H22 1.081
C11: C2 1.397, C10 1.386, H23 1.083

Double bonds: C6=C7, C7=C8
Aromatic bonds: C2:C3, C2:C11, C3:C4, C4:C5, C5:C10, C10:C11

SMILES: Cc1ccc(C=C=C[SiH3])cc1